**Computed electron affinities of radicals (gas phase, 298.15 K, machine-learned potential, ±2 kJ/mol)**

radical	anion	electron affinity (kJ/mol)
[NH]Cc1cncc(Br)c1	[NH-]Cc1cncc(Br)c1	135